Enthalpies of isomers, calculated (gas phase, 298.15 K)

C15H13ClO (±1.1 kJ/mol):

{"isomer": "Clc1ccc([C@@H]2O[C@H]2Cc2ccccc2)cc1", "relative_enthalpy_kj_per_mol": 1.1}
{"isomer": "Clc1ccc([C@@H]2O[C@@H]2Cc2ccccc2)cc1", "relative_enthalpy_kj_per_mol": 0.0}

C11H9N (±2 kJ/mol):

{"isomer": "C#CC=C=CCc1ccncc1", "relative_enthalpy_kj_per_mol": 174.5}
{"isomer": "C#CCC#Cc1ccc(N)cc1", "relative_enthalpy_kj_per_mol": 146.2}
{"isomer": "N#CC=C=CCc1ccccc1", "relative_enthalpy_kj_per_mol": 13.2}
{"isomer": "C=C=CCc1ccc(C#N)cc1", "relative_enthalpy_kj_per_mol": 6.0}
{"isomer": "Cc1ccc(C#CCC#N)cc1", "relative_enthalpy_kj_per_mol": 5.3}
{"isomer": "N#CCCC#Cc1ccccc1", "relative_enthalpy_kj_per_mol": 0.0}

C12H13ClN2O2 (±1.1 kJ/mol):

{"isomer": "O=C(c1cccc(Cl)c1)N1CO[C@@H]2NCC[C@H]21", "relative_enthalpy_kj_per_mol": 83.9}
{"isomer": "O=C(c1cccc(Cl)c1)N1CO[C@@H]2NCC[C@@H]21", "relative_enthalpy_kj_per_mol": 0.0}

C14H20BrNO4S (±1.3 kJ/mol):

{"isomer": "NS(=O)(=O)c1ccc(Br)cc1C[C@@H]1COC[C@H](CCO)C1", "relative_enthalpy_kj_per_mol": 11.2}
{"isomer": "NS(=O)(=O)c1ccc(Br)cc1C[C@@H]1COC[C@@H](CCO)C1", "relative_enthalpy_kj_per_mol": 0.0}

C4H8BNO4 (±0.8 kJ/mol):

{"isomer": "N#CC[C@@H](O)[C@H](O)B(O)O", "relative_enthalpy_kj_per_mol": 11.5}
{"isomer": "N#CC[C@@H](O)[C@@H](O)B(O)O", "relative_enthalpy_kj_per_mol": 0.0}

C9H13Br (±1.9 kJ/mol):

{"isomer": "Br/C=C(\\C1CCC1)C1CC1", "relative_enthalpy_kj_per_mol": 98.5}
{"isomer": "Br/C=C\\[C@@H]1C[C@H]1C1CCC1", "relative_enthalpy_kj_per_mol": 93.6}
{"isomer": "BrC1=CCC[C@@H]1C1CCC1", "relative_enthalpy_kj_per_mol": 0.0}